Computed bond strengths of C=C(C)C[SiH2]C1CC1 (gas phase, 298.15 K, ±1.9 kJ/mol)

| bond | radicals formed | bond dissociation enthalpy (kJ/mol) |
| --- | --- | --- |
| C-C | C=[C]C[SiH2]C1CC1 + methyl radical, [CH3] | 411.6 |
| C-C | C=[C]C + [CH2][SiH2]C1CC1 | 405.9 |
| C-Si | [CH2]C(=C)C + [SiH2]C1CC1 | 316.0 |
| C-Si | C=C(C)C[SiH2] + [CH]1CC1 | 406.9 |
| C-H | [CH]=C(C)C[SiH2]C1CC1 + hydrogen atom, [H] | 469.8 |
| C-H | [CH2]C(=C)C[SiH2]C1CC1 + hydrogen atom, [H] | 369.5 |
| C-H | C=C(C)[CH][SiH2]C1CC1 + hydrogen atom, [H] | 365.2 |
| Si-H | C=C(C)C[SiH]C1CC1 + hydrogen atom, [H] | 387.5 |
| C-H | C=C(C)C[SiH2][C]1CC1 + hydrogen atom, [H] | 427.4 |
| C-H | C=C(C)C[SiH2]C1[CH]C1 + hydrogen atom, [H] | 450.8 |